Conformers, computed (gas phase, atoms numbered as in the SMILES, hydrogens last, machine-learned potential, ±0.4 kJ/mol):

**C=CC/C(C[SiH3])=N/O**

{"conformer": "1", "shape": "C1-C2-C3-C4 -116°; C2-C3-C4-C5 68°; C3-C4-C5-Si6 93°; C4-N7-O8-H19 -180°", "relative_energy_kj_per_mol": 0.0}
{"conformer": "2", "shape": "C1-C2-C3-C4 112°; C2-C3-C4-C5 -64°; C3-C4-C5-Si6 111°; C4-N7-O8-H19 177°", "relative_energy_kj_per_mol": 1.2}
{"conformer": "3", "shape": "C1-C2-C3-C4 118°; C2-C3-C4-C5 -59°; C3-C4-C5-Si6 103°; C4-N7-O8-H19 -179°", "relative_energy_kj_per_mol": 2.1}
{"conformer": "4", "shape": "C1-C2-C3-C4 15°; C2-C3-C4-C5 73°; C3-C4-C5-Si6 93°; C4-N7-O8-H19 180°", "relative_energy_kj_per_mol": 2.6}
{"conformer": "5", "shape": "C1-C2-C3-C4 119°; C2-C3-C4-C5 70°; C3-C4-C5-Si6 94°; C4-N7-O8-H19 -179°", "relative_energy_kj_per_mol": 5.0}

**C=CC/C(C[SiH3])=N\O**

{"conformer": "1", "shape": "C1-C2-C3-C4 115°; C2-C3-C4-C5 -93°; C3-C4-C5-Si6 -79°; C4-N7-O8-H19 179°", "relative_energy_kj_per_mol": 0.0}
{"conformer": "2", "shape": "C1-C2-C3-C4 121°; C2-C3-C4-C5 -103°; C3-C4-C5-Si6 65°; C4-N7-O8-H19 178°", "relative_energy_kj_per_mol": 0.4}
{"conformer": "3", "shape": "C1-C2-C3-C4 -15°; C2-C3-C4-C5 -96°; C3-C4-C5-Si6 63°; C4-N7-O8-H19 178°", "relative_energy_kj_per_mol": 2.0}
{"conformer": "4", "shape": "C1-C2-C3-C4 115°; C2-C3-C4-C5 87°; C3-C4-C5-Si6 83°; C4-N7-O8-H19 -179°", "relative_energy_kj_per_mol": 4.9}

**C=CC/C(Cc1cccs1)=N/O**

{"conformer": "1", "shape": "C1-C2-C3-C4 -115°; C2-C3-C4-C5 66°; C3-C4-C5-C6 81°; C4-C5-C6-C7 -109°; C4-N11-O12-H23 180°", "relative_energy_kj_per_mol": 0.0}
{"conformer": "2", "shape": "C1-C2-C3-C4 115°; C2-C3-C4-C5 -69°; C3-C4-C5-C6 -83°; C4-C5-C6-C7 108°; C4-N11-O12-H23 180°", "relative_energy_kj_per_mol": 0.0}
{"conformer": "3", "shape": "C1-C2-C3-C4 116°; C2-C3-C4-C5 -66°; C3-C4-C5-C6 -80°; C4-C5-C6-C7 -69°; C4-N11-O12-H23 178°", "relative_energy_kj_per_mol": 0.6}
{"conformer": "4", "shape": "C1-C2-C3-C4 -119°; C2-C3-C4-C5 57°; C3-C4-C5-C6 -91°; C4-C5-C6-C7 -40°; C4-N11-O12-H23 177°", "relative_energy_kj_per_mol": 3.2}
{"conformer": "5", "shape": "C1-C2-C3-C4 16°; C2-C3-C4-C5 72°; C3-C4-C5-C6 88°; C4-C5-C6-C7 81°; C4-N11-O12-H23 -179°", "relative_energy_kj_per_mol": 3.8}

**C=CC/C(Cc1cccs1)=N\O**

{"conformer": "1", "shape": "C1-C2-C3-C4 -114°; C2-C3-C4-C5 90°; C3-C4-C5-C6 62°; C4-C5-C6-C7 -119°; C4-N11-O12-H23 -178°", "relative_energy_kj_per_mol": 0.0}
{"conformer": "2", "shape": "C1-C2-C3-C4 -113°; C2-C3-C4-C5 85°; C3-C4-C5-C6 67°; C4-C5-C6-C7 63°; C4-N11-O12-H23 -178°", "relative_energy_kj_per_mol": 1.3}
{"conformer": "3", "shape": "C1-C2-C3-C4 10°; C2-C3-C4-C5 86°; C3-C4-C5-C6 62°; C4-C5-C6-C7 -116°; C4-N11-O12-H23 -178°", "relative_energy_kj_per_mol": 2.2}
{"conformer": "4", "shape": "C1-C2-C3-C4 13°; C2-C3-C4-C5 85°; C3-C4-C5-C6 66°; C4-C5-C6-C7 62°; C4-N11-O12-H23 -179°", "relative_energy_kj_per_mol": 3.7}

**C=CCC/C(=N\O)C(C)=O**

{"conformer": "1", "shape": "C1-C2-C3-C4 116°; C2-C3-C4-C5 -59°; C3-C4-C5-N6 -79°; C5-N6-O7-H18 -178°; C4-C5-C8-C9 -171°", "relative_energy_kj_per_mol": 0.0}
{"conformer": "2", "shape": "C1-C2-C3-C4 118°; C2-C3-C4-C5 178°; C3-C4-C5-N6 87°; C5-N6-O7-H18 179°; C4-C5-C8-C9 -180°", "relative_energy_kj_per_mol": 1.8}
{"conformer": "3", "shape": "C1-C2-C3-C4 -116°; C2-C3-C4-C5 -178°; C3-C4-C5-N6 89°; C5-N6-O7-H18 179°; C4-C5-C8-C9 -178°", "relative_energy_kj_per_mol": 2.1}
{"conformer": "4", "shape": "C1-C2-C3-C4 0°; C2-C3-C4-C5 180°; C3-C4-C5-N6 -87°; C5-N6-O7-H18 -179°; C4-C5-C8-C9 179°", "relative_energy_kj_per_mol": 3.1}

**C=CCC/C(=N/O)C(F)F**

{"conformer": "1", "shape": "C1-C2-C3-C4 117°; C2-C3-C4-C5 -65°; C3-C4-C5-N6 113°; C5-N6-O7-H18 -179°; C4-C5-C8-F9 89°", "relative_energy_kj_per_mol": 0.0}
{"conformer": "2", "shape": "C1-C2-C3-C4 -118°; C2-C3-C4-C5 -62°; C3-C4-C5-N6 116°; C5-N6-O7-H18 -179°; C4-C5-C8-F9 -28°", "relative_energy_kj_per_mol": 0.6}
{"conformer": "3", "shape": "C1-C2-C3-C4 120°; C2-C3-C4-C5 178°; C3-C4-C5-N6 -90°; C5-N6-O7-H18 180°; C4-C5-C8-F9 -45°", "relative_energy_kj_per_mol": 2.4}
{"conformer": "4", "shape": "C1-C2-C3-C4 116°; C2-C3-C4-C5 179°; C3-C4-C5-N6 94°; C5-N6-O7-H18 -179°; C4-C5-C8-F9 -54°", "relative_energy_kj_per_mol": 2.8}